# Calculated proton affinities (isolated molecules, 298.15 K, from a machine-learned potential, ±0.5 kcal/mol)

## C=COC(C=CCCl)C1CO1

{"ion_formed": "C=COC(C=CCCl)C1C[OH+]1", "atom": "O", "proton_affinity_kcal_per_mol": 198.4}
{"ion_formed": "C=C[OH+]C(C=CCCl)C1CO1", "atom": "O", "proton_affinity_kcal_per_mol": 194.3}

## COc1cc(OC(C)Cl)ccn1

{"ion_formed": "COc1cc(OC(C)Cl)cc[nH+]1", "atom": "N", "proton_affinity_kcal_per_mol": 227.9}
{"ion_formed": "C[OH+]c1cc(OC(C)Cl)ccn1", "atom": "O", "proton_affinity_kcal_per_mol": 188.1}
{"ion_formed": "COc1cc([OH+]C(C)Cl)ccn1", "atom": "O", "proton_affinity_kcal_per_mol": 179.4}

## CC(C)(C)C1CCC1CC#N

{"ion_formed": "CC(C)(C)C1CCC1CC#[NH+]", "atom": "N", "proton_affinity_kcal_per_mol": 193.9}